Electron affinities of radicals (computed, isolated molecules, 298.15 K, ±0.02 eV)

radical             anion                electron affinity (eV)
[NH]Cc1cc(S)[nH]n1  [NH-]Cc1cc(S)[nH]n1  0.978
CS(=O)N[CH]C(=O)O   CS(=O)N[CH-]C(=O)O   1.972
CC(=O)[C](Cl)CO     CC(=O)[C-](Cl)CO     2.282
NCc1cc([S])[nH]n1   NCc1cc([S-])[nH]n1   2.566
[CH2]C(=O)C(Cl)CO   [CH2-]C(=O)C(Cl)CO   2.641
[CH2]S(=O)NCC(=O)O  [CH2-]S(=O)NCC(=O)O  2.642
CC(=O)C(Cl)C[O]     CC(=O)C(Cl)C[O-]     2.752
NCC1=N[N]C(S)=C1    NCc1cc(S)[n-]n1      2.886
CS(=O)[N]CC(=O)O    CS(=O)[N-]CC(=O)O    3.022
CS(=O)NCC([O])=O    CS(=O)NCC(=O)[O-]    4.066